# Calculated conformers (gas phase, atoms numbered as in the SMILES, hydrogens last, ±0.4 kJ/mol)

## COc1cc(O)no1

conformer	shape	ΔE (kJ/mol)
1	C1-O2-C3-C4 1°; C4-C5-O6-H13 180°	0.00
2	C1-O2-C3-C4 180°; C4-C5-O6-H13 180°	1.02
3	C1-O2-C3-C4 180°; C4-C5-O6-H13 2°	16.01
4	C1-O2-C3-C4 1°; C4-C5-O6-H13 2°	17.06

## CN[C@H](C(=O)NC(C)=O)[P@@](C)c1[nH]cc(C(=O)CCO)c1C=O

conformer	shape	ΔE (kJ/mol)
1	C1-N2-C3-C4 -79°; N2-C3-C4-O5 157°; C3-C4-N6-C7 -176°; C4-N6-C7-C8 0°; N2-C3-P10-C11 89°; hydrogen bond N6-H···N2 2.13 Å; hydrogen bond N13-H···O5 1.84 Å	0.00
2	C1-N2-C3-C4 -132°; N2-C3-C4-O5 1°; C3-C4-N6-C7 177°; C4-N6-C7-C8 0°; N2-C3-P10-C11 -42°; hydrogen bond N2-H···O5 2.04 Å; hydrogen bond N13-H···N2 2.10 Å; hydrogen bond O20-H···O17 2.15 Å	17.20
3	C1-N2-C3-C4 77°; N2-C3-C4-O5 -156°; C3-C4-N6-C7 177°; C4-N6-C7-C8 -179°; N2-C3-P10-C11 -146°; hydrogen bond N6-H···N2 2.14 Å; hydrogen bond O20-H···O17 2.17 Å	31.70
4	C1-N2-C3-C4 -84°; N2-C3-C4-O5 163°; C3-C4-N6-C7 -175°; C4-N6-C7-C8 -179°; N2-C3-P10-C11 102°; hydrogen bond N6-H···N2 2.07 Å; hydrogen bond N13-H···O5 1.86 Å	34.60
5	C1-N2-C3-C4 -65°; N2-C3-C4-O5 -35°; C3-C4-N6-C7 154°; C4-N6-C7-C8 -174°; N2-C3-P10-C11 53°	37.14

## CSC(=O)Cc1ccc(F)cc1

conformer	shape	ΔE (kJ/mol)
1	C1-S2-C3-O4 2°; S2-C3-C5-C6 102°; C3-C5-C6-C7 -105°	0.00
2	C1-S2-C3-O4 -2°; S2-C3-C5-C6 -99°; C3-C5-C6-C7 -67°	0.05
3	C1-S2-C3-O4 -2°; S2-C3-C5-C6 -104°; C3-C5-C6-C7 106°	0.05
4	C1-S2-C3-O4 -2°; S2-C3-C5-C6 -100°; C3-C5-C6-C7 -78°	0.10
5	C1-S2-C3-O4 3°; S2-C3-C5-C6 103°; C3-C5-C6-C7 70°	0.17